## Electron affinities of radicals, computed (gas phase, 298.15 K, from a machine-learned potential, ±0.5 kcal/mol)

radical,anion,electron affinity (kcal/mol)
[O]Cc1cnc(CO)nc1,[O-]Cc1cnc(CO)nc1,62.6
[O]Cc1ncc(CO)cn1,[O-]Cc1ncc(CO)cn1,50.6